Computed geometry (isolated molecules, Å, at the energy minimum)

CC[C@@H]1C[C@@H](OC(F)(F)F)O[C@H]1OC, C8H13F3O3

Rotational constants (GHz): 1.226, 0.431, 0.370

27
CC[C@@H]1C[C@@H](OC(F)(F)F)O[C@H]1OC
C -0.8458 -1.2171 2.8581
C -0.2472 0.1233 2.4561
C 0.3156 0.1197 1.0429
C 0.9810 1.4357 0.6351
C 0.7287 1.4758 -0.8534
O 1.7616 0.6696 -1.4573
C 1.8178 0.6509 -2.7960
F 0.7975 0.0057 -3.3608
F 2.9352 0.0367 -3.1510
F 1.8342 1.8825 -3.3243
O -0.5361 0.9297 -1.0278
C -0.7498 -0.0850 -0.0375
O -0.6231 -1.3590 -0.5683
C -1.6179 -1.6528 -1.5361
H -1.2363 -1.1824 3.8738
H -1.6607 -1.5034 2.1934
H -0.0946 -2.0048 2.8091
H -1.0022 0.9110 2.5334
H 0.5518 0.3916 3.1506
H 1.0271 -0.6997 0.9322
H 0.4651 2.2813 1.0916
H 2.0378 1.4873 0.8810
H 0.7406 2.4573 -1.3177
H -1.7745 0.0726 0.3168
H -1.4729 -2.6878 -1.8277
H -2.6177 -1.5316 -1.1093
H -1.5154 -1.0071 -2.4069

CC[C@@H]1C[C@H](OC(F)(F)F)O[C@@H]1OC, C8H13F3O3

Rotational constants (GHz): 1.431, 0.387, 0.346

27
CC[C@@H]1C[C@H](OC(F)(F)F)O[C@@H]1OC
C 0.6879 0.3425 -3.2850
C 0.6079 1.1819 -2.0175
C -0.4576 0.6868 -1.0554
C -0.5655 1.4840 0.2468
C -1.1103 0.4715 1.2491
O -0.2372 0.4827 2.3924
C -0.7482 -0.0103 3.5290
F -1.8155 0.6825 3.9509
F -1.1382 -1.2816 3.4233
F 0.1833 0.0624 4.4645
O -1.1073 -0.7783 0.6214
C -0.2498 -0.7196 -0.5109
O 1.0879 -0.8732 -0.1657
C 1.3616 -2.1321 0.4271
H 1.4311 0.7417 -3.9730
H -0.2710 0.3212 -3.8042
H 0.9699 -0.6841 -3.0526
H 1.5707 1.1767 -1.5067
H 0.3860 2.2199 -2.2744
H -1.4286 0.6821 -1.5574
H -1.2127 2.3534 0.1630
H 0.4187 1.8100 0.5778
H -2.1218 0.6676 1.5963
H -0.5761 -1.5315 -1.1651
H 0.8329 -2.2409 1.3730
H 2.4323 -2.1712 0.5973
H 1.0692 -2.9442 -0.2439

CC[C@@H]1C[C@H](OC(F)(F)F)O[C@H]1OC, C8H13F3O3

Rotational constants (GHz): 0.964, 0.446, 0.346

27
CC[C@@H]1C[C@H](OC(F)(F)F)O[C@H]1OC
C -1.3687 -1.9617 -1.8931
C -0.1555 -1.6235 -1.0392
C -0.5236 -0.9506 0.2813
C -1.1287 0.4485 0.1349
C 0.0997 1.3355 0.0366
O 0.5046 1.4896 -1.3469
C 0.2836 2.6911 -1.8818
F 0.9549 3.6694 -1.2637
F -1.0123 3.0415 -1.8393
F 0.6620 2.6657 -3.1469
O 1.1370 0.6695 0.6787
C 0.7102 -0.6247 1.1063
O 0.3597 -0.6107 2.4527
C 1.4665 -0.3631 3.3037
H -1.0705 -2.4859 -2.7994
H -1.9082 -1.0658 -2.1975
H -2.0631 -2.6017 -1.3477
H 0.5283 -0.9849 -1.5996
H 0.3883 -2.5424 -0.8087
H -1.1755 -1.6040 0.8594
H -1.6809 0.7126 1.0352
H -1.7770 0.5758 -0.7266
H -0.0207 2.3293 0.4612
H 1.5611 -1.2914 0.9421
H 1.8919 0.6228 3.1196
H 1.0972 -0.4192 4.3224
H 2.2396 -1.1217 3.1564